**Conformers, calculated (isolated molecules, atoms numbered as in the SMILES, hydrogens last, ±0.4 kJ/mol)**

O/N=C/c1cccc2cc(/N=C/c3ccccc3)ccc12

| conformer | shape | energy above the lowest (kJ/mol) |
| --- | --- | --- |
| 1 | H22-O1-N2-C3 -180°; N2-C3-C4-C5 179°; C9-C10-N11-C12 -47°; N11-C12-C13-C14 178° | 0.00 |
| 2 | H22-O1-N2-C3 180°; N2-C3-C4-C5 179°; C9-C10-N11-C12 140°; N11-C12-C13-C14 177° | 1.31 |
| 3 | H22-O1-N2-C3 -178°; N2-C3-C4-C5 26°; C9-C10-N11-C12 47°; N11-C12-C13-C14 3° | 1.77 |
| 4 | H22-O1-N2-C3 178°; N2-C3-C4-C5 -24°; C9-C10-N11-C12 -143°; N11-C12-C13-C14 1° | 3.56 |

O/N=C/c1cccc2cc(/N=C\c3ccccc3)ccc12

| conformer | shape | energy above the lowest (kJ/mol) |
| --- | --- | --- |
| 1 | H22-O1-N2-C3 -179°; N2-C3-C4-C5 179°; C9-C10-N11-C12 -67°; N11-C12-C13-C14 154° | 0.00 |
| 2 | H22-O1-N2-C3 -180°; N2-C3-C4-C5 -180°; C9-C10-N11-C12 -66°; N11-C12-C13-C14 -30° | 0.02 |
| 3 | H22-O1-N2-C3 -180°; N2-C3-C4-C5 179°; C9-C10-N11-C12 -120°; N11-C12-C13-C14 -155° | 0.38 |
| 4 | H22-O1-N2-C3 -180°; N2-C3-C4-C5 -176°; C9-C10-N11-C12 114°; N11-C12-C13-C14 -21° | 0.45 |
| 5 | H22-O1-N2-C3 -178°; N2-C3-C4-C5 26°; C9-C10-N11-C12 -66°; N11-C12-C13-C14 152° | 2.28 |